Enthalpies of isomers (computed, gas phase, 298.15 K):

C9H13NO2 (±0.9 kJ/mol):

{"isomer": "O=C(CC1CC1)O/N=C/C1CC1", "delta_h_relative_to_the_lowest_isomer_listed_kj_per_mol": 0.0}
{"isomer": "O=C(CC1CC1)O/N=C\\C1CC1", "delta_h_relative_to_the_lowest_isomer_listed_kj_per_mol": 0.4}

C7H12BrNO2 (±0.9 kJ/mol):

{"isomer": "CN[C@@H]1CC[C@@]1(Br)C(=O)OC", "delta_h_relative_to_the_lowest_isomer_listed_kj_per_mol": 0.0}
{"isomer": "CN[C@@H]1CC[C@]1(Br)C(=O)OC", "delta_h_relative_to_the_lowest_isomer_listed_kj_per_mol": 3.0}

C10H10ClNO2 (±1 kJ/mol):

{"isomer": "O=C(/C=C/CCl)OCc1ccncc1", "delta_h_relative_to_the_lowest_isomer_listed_kj_per_mol": 0.0}
{"isomer": "O=C(/C=C\\CCl)OCc1ccncc1", "delta_h_relative_to_the_lowest_isomer_listed_kj_per_mol": 4.7}

C5H11N5O2 (±2 kJ/mol):

{"isomer": "CN[C@@H](CO)[C@@H](O)c1nn[nH]n1", "delta_h_relative_to_the_lowest_isomer_listed_kj_per_mol": 0.0}
{"isomer": "NNc1nncn1COCCO", "delta_h_relative_to_the_lowest_isomer_listed_kj_per_mol": 40.5}
{"isomer": "O=[N+]([O-])[C@@H]1NC[C@H]2NCN[C@H]2N1", "delta_h_relative_to_the_lowest_isomer_listed_kj_per_mol": 131.2}
{"isomer": "C[C@@H](CNO)n1cnc(NO)n1", "delta_h_relative_to_the_lowest_isomer_listed_kj_per_mol": 155.1}
{"isomer": "CN(CNO)c1nc(NO)c[nH]1", "delta_h_relative_to_the_lowest_isomer_listed_kj_per_mol": 164.7}

C13H21NO3S (±1.2 kJ/mol):

{"isomer": "CO[C@@H]1CCCO[C@@H]1C/N=C/[C@H]1O[C@@H]2C[C@@H]2CS1", "delta_h_relative_to_the_lowest_isomer_listed_kj_per_mol": 0.0}
{"isomer": "CO[C@@H]1CCCO[C@@H]1C/N=C/[C@@H]1O[C@@H]2C[C@@H]2CS1", "delta_h_relative_to_the_lowest_isomer_listed_kj_per_mol": 13.1}
{"isomer": "CO[C@@H]1CCCO[C@@H]1C/N=C/[C@H]1O[C@@H]2C[C@H]2CS1", "delta_h_relative_to_the_lowest_isomer_listed_kj_per_mol": 118.0}
{"isomer": "CO[C@@H]1CCCO[C@@H]1C/N=C/[C@@H]1O[C@@H]2C[C@H]2CS1", "delta_h_relative_to_the_lowest_isomer_listed_kj_per_mol": 122.0}

C11H9F3O4 (±1.2 kJ/mol):

{"isomer": "O=C1OC[C@@H](OC(F)(F)F)[C@@H]1Oc1ccccc1", "delta_h_relative_to_the_lowest_isomer_listed_kj_per_mol": 0.0}
{"isomer": "O=C1OC[C@@H](OC(F)(F)F)[C@H]1Oc1ccccc1", "delta_h_relative_to_the_lowest_isomer_listed_kj_per_mol": 6.1}